## Bond dissociation enthalpies, calculated (gas phase, 298.15 K, ±0.5 kcal/mol)

### CC(C)(C)c1cocn1

bond,radicals formed,bond dissociation enthalpy (kcal/mol)
C-C,[CH3] + C[C](C)c1cocn1,77.3
C-H,[CH2]C(C)(C)c1cocn1 + [H],102.8
C-C,C[C](C)C + [c]1cocn1,108.8
C-H,CC(C)(C)c1co[c]n1 + [H],118.4
C-H,CC(C)(C)c1[c]ocn1 + [H],121.2

### CCc1c[nH]c(S)n1

bond,radicals formed,bond dissociation enthalpy (kcal/mol)
S-H,CCc1c[nH]c([S])n1 + [H],75.0
C-C,[CH3] + [CH2]c1c[nH]c(S)n1,78.4
N-H,CCC1=C[N]C(S)=N1 + [H],85.5
C-H,C[CH]c1c[nH]c(S)n1 + [H],88.1
C-S,CCc1c[nH][c]n1 + [SH],91.4
C-H,[CH2]Cc1c[nH]c(S)n1 + [H],102.0
C-C,[CH2]C + Sc1n[c]c[nH]1,109.0
C-H,CCc1[c][nH]c(S)n1 + [H],119.9

### CC(=O)OC(F)CP(C)C

bond,radicals formed,bond dissociation enthalpy (kcal/mol)
C-P,C[P]CC(F)OC(C)=O + [CH3],75.0
C-P,[CH2]C(F)OC(C)=O + C[P]C,75.2
C-C,CC(=O)O[CH]F + [CH2]P(C)C,90.0
C-O,CC([O])=O + CP(C)C[CH]F,93.7
C-C,[CH3] + CP(C)CC(F)O[C]=O,94.1
C-O,C[C]=O + CP(C)CC([O])F,95.5
C-H,CC(=O)OC(F)[CH]P(C)C + [H],97.1
C-H,[CH2]P(C)CC(F)OC(C)=O + [H],97.6
C-H,[CH2]C(=O)OC(F)CP(C)C + [H],98.6
C-H,CC(=O)O[C](F)CP(C)C + [H],100.6
C-F,CC(=O)O[CH]CP(C)C + [F],116.0

### CN(C)CC=C=C[SiH3]

bond,radicals formed,bond dissociation enthalpy (kcal/mol)
C-N,C[N]C + [CH2]C=C=C[SiH3],67.3
C-C,[CH2]N(C)C + [CH]=C=C[SiH3],72.6
C-Si,[CH]=C=CCN(C)C + [SiH3],78.9
C-N,[CH3] + C[N]CC=C=C[SiH3],79.8
C-H,CN(C)[CH]C=C=C[SiH3] + [H],82.4
C-H,CN(C)CC=C=[C][SiH3] + [H],83.4
C-H,CN(C)C[C]=C=C[SiH3] + [H],89.1
Si-H,CN(C)CC=C=C[SiH2] + [H],90.5
C-H,[CH2]N(C)CC=C=C[SiH3] + [H],92.7

### O=C(OCO)c1cccc(Cc2ccccc2)c1

bond,radicals formed,bond dissociation enthalpy (kcal/mol)
C-H,O=C(OCO)c1cccc([CH]c2ccccc2)c1 + [H],83.4
C-C,[CH2]c1cccc(C(=O)OCO)c1 + [c]1ccccc1,91.0
C-C,O=C(OCO)c1c[c]ccc1 + [CH2]c1ccccc1,91.2
C-O,[O]C(=O)c1cccc(Cc2ccccc2)c1 + [CH2]O,93.0
C-H,O=C(O[CH]O)c1cccc(Cc2ccccc2)c1 + [H],97.9
C-O,O=[C]c1cccc(Cc2ccccc2)c1 + [O]CO,99.5
C-O,[CH2]OC(=O)c1cccc(Cc2ccccc2)c1 + [OH],100.5
O-H,[O]COC(=O)c1cccc(Cc2ccccc2)c1 + [H],107.6
C-C,O=[C]OCO + [c]1cccc(Cc2ccccc2)c1,108.8
C-H,O=C(OCO)c1cccc(Cc2c[c]ccc2)c1 + [H],112.6
C-H,O=C(OCO)c1cccc(Cc2[c]cccc2)c1 + [H],112.6
C-H,O=C(OCO)c1cc[c]c(Cc2ccccc2)c1 + [H],112.8
C-H,O=C(OCO)c1c[c]cc(Cc2ccccc2)c1 + [H],112.9
C-H,O=C(OCO)c1cccc(Cc2cc[c]cc2)c1 + [H],113.0
C-H,O=C(OCO)c1[c]c(Cc2ccccc2)ccc1 + [H],113.8
C-H,O=C(OCO)c1[c]ccc(Cc2ccccc2)c1 + [H],114.1

### CC(=O)NC1CSCS1

bond,radicals formed,bond dissociation enthalpy (kcal/mol)
C-H,CC(=O)NC1CS[CH]S1 + [H],87.8
C-C,[CH3] + O=[C]NC1CSCS1,89.0
C-N,CC([NH])=O + [CH]1CSCS1,89.4
C-H,CC(=O)N[C]1CSCS1 + [H],91.8
C-H,CC(=O)NC1[CH]SCS1 + [H],94.5
C-N,C[C]=O + [NH]C1CSCS1,95.5
C-H,[CH2]C(=O)NC1CSCS1 + [H],98.5
N-H,CC(=O)[N]C1CSCS1 + [H],107.3